Calculated vibrations of C[Si](C)(C)[C@@H]1OCC[C@@H]1NC(=O)Nc1ccccc1, C14H22N2O2Si (gas phase, harmonic)

Frequencies (harmonic, cm-1): 20, 36, 38, 63, 80, 98, 107, 133, 145, 153, 164, 171, 189, 200, 207, 225, 236, 265, 266, 311, 342, 355, 414, 436, 464, 515, 521, 558, 625, 635, 660, 680, 681, 700, 704, 705, 716, 748, 762, 766, 779, 790, 799, 852, 858, 863, 865, 868, 894, 903, 921, 949, 966, 985, 1003, 1005, 1009, 1019, 1052, 1078, 1107, 1111, 1172, 1184, 1199, 1229, 1232, 1267, 1273, 1284, 1287, 1290, 1297, 1305, 1320, 1340, 1351, 1358, 1378, 1420, 1458, 1460, 1462, 1469, 1471, 1474, 1479, 1483, 1496, 1521, 1537, 1611, 1654, 1670, 1756, 2926, 3027, 3027, 3027, 3029, 3082, 3097, 3105, 3106, 3110, 3114, 3115, 3117, 3127, 3139, 3161, 3184, 3192, 3208, 3253, 3449, 3630
Zero-point energy: 216.1 kcal/mol
Entropy at 298.15 K (vibrations below 60 cm^-1 counted as 60): 614.6 J/(mol K)
Rotational constants (GHz): 0.537, 0.228, 0.219